## Computed conformers of [SiH3]OCc1ccncc1 (isolated molecules, atoms numbered as in the SMILES, hydrogens last, ±0.004 eV)

conformer: shape, ΔE (eV)
1: Si1-O2-C3-C4 175°; O2-C3-C4-C5 0°, 0.000
2: Si1-O2-C3-C4 -73°; O2-C3-C4-C5 -48°, 0.021